**Reaction energies (computed, gas phase, 298.15 K, machine-learned potential, ±3 kJ/mol)**

reaction	ΔH (kJ/mol)	Gibbs energy of reaction (kJ/mol)
CS(=O)(=O)CSC[N+](=O)[O-] + OO ⇌ CS(=O)(=O)CS(=O)C[N+](=O)[O-] + O	-189.3	-182.4
CS(=O)(=O)CSC[N+](=O)[O-] + ClCl ⇌ O=[N+]([O-])CSCS(=O)(=O)CCl + Cl	-95.5	-92.1